## Calculated conformers (isolated molecules, atoms numbered as in the SMILES, hydrogens last, machine-learned potential, ±0.1 kcal/mol)

### CN(/C=C/[Si](C)(C)C)Cc1ccco1

{"conformer": "1", "shape": "C1-N2-C3-C4 -7°; C3-C4-Si5-C6 120°; C1-N2-C9-C10 -70°; N2-C9-C10-C11 -22°", "relative_energy_kcal_per_mol": 0.00}
{"conformer": "2", "shape": "C1-N2-C3-C4 -9°; C3-C4-Si5-C6 -122°; C1-N2-C9-C10 -69°; N2-C9-C10-C11 -95°", "relative_energy_kcal_per_mol": 0.11}
{"conformer": "3", "shape": "C1-N2-C3-C4 10°; C3-C4-Si5-C6 6°; C1-N2-C9-C10 71°; N2-C9-C10-C11 99°", "relative_energy_kcal_per_mol": 0.12}
{"conformer": "4", "shape": "C1-N2-C3-C4 9°; C3-C4-Si5-C6 -121°; C1-N2-C9-C10 -72°; N2-C9-C10-C11 -26°", "relative_energy_kcal_per_mol": 0.80}
{"conformer": "5", "shape": "C1-N2-C3-C4 157°; C3-C4-Si5-C6 1°; C1-N2-C9-C10 -74°; N2-C9-C10-C11 -24°", "relative_energy_kcal_per_mol": 0.93}

### NC(=O)c1cccc(OCC2CC2)c1

{"conformer": "1", "shape": "H15-N1-C2-O3 9°; N1-C2-C4-C5 -19°; C7-C8-O9-C10 179°; C8-O9-C10-C11 -179°; O9-C10-C11-C12 -151°", "relative_energy_kcal_per_mol": 0.00}
{"conformer": "2", "shape": "H15-N1-C2-O3 -9°; N1-C2-C4-C5 19°; C7-C8-O9-C10 179°; C8-O9-C10-C11 -179°; O9-C10-C11-C12 36°", "relative_energy_kcal_per_mol": 0.67}
{"conformer": "3", "shape": "H15-N1-C2-O3 9°; N1-C2-C4-C5 -16°; C7-C8-O9-C10 -179°; C8-O9-C10-C11 -78°; O9-C10-C11-C12 -79°", "relative_energy_kcal_per_mol": 0.74}
{"conformer": "4", "shape": "H15-N1-C2-O3 10°; N1-C2-C4-C5 161°; C7-C8-O9-C10 3°; C8-O9-C10-C11 178°; O9-C10-C11-C12 152°", "relative_energy_kcal_per_mol": 0.78}
{"conformer": "5", "shape": "H15-N1-C2-O3 159°; N1-C2-C4-C5 -20°; C7-C8-O9-C10 -3°; C8-O9-C10-C11 -178°; O9-C10-C11-C12 -82°", "relative_energy_kcal_per_mol": 0.94}

### C#CCC[C@H](F)[C@@H]1CO1

{"conformer": "1", "shape": "C2-C3-C4-C5 -64°; C3-C4-C5-F6 -62°; C4-C5-C7-C8 131°", "relative_energy_kcal_per_mol": 0.00}
{"conformer": "2", "shape": "C2-C3-C4-C5 -63°; C3-C4-C5-F6 -61°; C4-C5-C7-C8 -90°", "relative_energy_kcal_per_mol": 0.22}
{"conformer": "3", "shape": "C2-C3-C4-C5 56°; C3-C4-C5-F6 178°; C4-C5-C7-C8 126°", "relative_energy_kcal_per_mol": 0.51}
{"conformer": "4", "shape": "C2-C3-C4-C5 58°; C3-C4-C5-F6 -176°; C4-C5-C7-C8 -94°", "relative_energy_kcal_per_mol": 0.58}
{"conformer": "5", "shape": "C2-C3-C4-C5 -178°; C3-C4-C5-F6 -59°; C4-C5-C7-C8 134°", "relative_energy_kcal_per_mol": 0.90}

### N[C@](O)(CCF)c1ccccc1

{"conformer": "1", "shape": "H13-N1-C2-O3 53°; N1-C2-O3-H15 -156°; N1-C2-C4-C5 -174°; C2-C4-C5-F6 -63°; N1-C2-C7-C8 52°", "relative_energy_kcal_per_mol": 0.00}
{"conformer": "2", "shape": "H13-N1-C2-O3 60°; N1-C2-O3-H15 67°; N1-C2-C4-C5 70°; C2-C4-C5-F6 -67°; N1-C2-C7-C8 -157°", "relative_energy_kcal_per_mol": 0.64}
{"conformer": "3", "shape": "H13-N1-C2-O3 -69°; N1-C2-O3-H15 62°; N1-C2-C4-C5 178°; C2-C4-C5-F6 -179°; N1-C2-C7-C8 39°", "relative_energy_kcal_per_mol": 1.24}
{"conformer": "4", "shape": "H13-N1-C2-O3 92°; N1-C2-O3-H15 27°; N1-C2-C4-C5 61°; C2-C4-C5-F6 -69°; N1-C2-C7-C8 58°", "relative_energy_kcal_per_mol": 1.49}
{"conformer": "5", "shape": "H13-N1-C2-O3 49°; N1-C2-O3-H15 68°; N1-C2-C4-C5 178°; C2-C4-C5-F6 77°; N1-C2-C7-C8 39°", "relative_energy_kcal_per_mol": 2.14}

### C[C@H](CNC(=O)[C@]12CCNC[C@H]1C[C@@H](B(O)O)N2)c1cn[nH]c1

{"conformer": "1", "shape": "C1-C2-C3-N4 -176°; C2-C3-N4-C5 111°; C3-N4-C5-O6 14°; N4-C5-C7-C8 76°; C13-C14-B15-O16 119°; C5 on C7 equatorial; N18 on C7 axial; C13 on C12 equatorial; hydrogen bond O16-H···N18 2.07 Å; hydrogen bond N18-H···O6 2.17 Å", "relative_energy_kcal_per_mol": 0.00}
{"conformer": "2", "shape": "C1-C2-C3-N4 -66°; C2-C3-N4-C5 132°; C3-N4-C5-O6 1°; N4-C5-C7-C8 -112°; C13-C14-B15-O16 -72°; C5 on C7 equatorial; N18 on C7 axial; C13 on C12 equatorial; hydrogen bond O17-H···N18 2.14 Å", "relative_energy_kcal_per_mol": 6.15}
{"conformer": "3", "shape": "C1-C2-C3-N4 -71°; C2-C3-N4-C5 -102°; C3-N4-C5-O6 -15°; N4-C5-C7-C8 -128°; C13-C14-B15-O16 -96°; C5 on C7 axial; N18 on C7 equatorial; C13 on C12 axial; hydrogen bond N4-H···N18 2.06 Å", "relative_energy_kcal_per_mol": 6.20}
{"conformer": "4", "shape": "C1-C2-C3-N4 63°; C2-C3-N4-C5 -102°; C3-N4-C5-O6 1°; N4-C5-C7-C8 -97°; C13-C14-B15-O16 -84°; hydrogen bond N4-H···N18 2.12 Å", "relative_energy_kcal_per_mol": 6.50}
{"conformer": "5", "shape": "C1-C2-C3-N4 180°; C2-C3-N4-C5 -78°; C3-N4-C5-O6 -10°; N4-C5-C7-C8 -69°; C13-C14-B15-O16 173°; C5 on C7 equatorial; N18 on C7 axial; C13 on C12 equatorial", "relative_energy_kcal_per_mol": 10.23}

### C[C@H](CNC(=O)[C@]12CCNC[C@@H]1C[C@@H](B(O)O)N2)c1cn[nH]c1

{"conformer": "1", "shape": "C1-C2-C3-N4 -179°; C2-C3-N4-C5 -76°; C3-N4-C5-O6 -4°; N4-C5-C7-C8 -92°; C13-C14-B15-O16 150°; C5 on C7 axial; N18 on C7 equatorial; C13 on C12 equatorial", "relative_energy_kcal_per_mol": 0.00}
{"conformer": "2", "shape": "C1-C2-C3-N4 -176°; C2-C3-N4-C5 -68°; C3-N4-C5-O6 -2°; N4-C5-C7-C8 -98°; C13-C14-B15-O16 -79°; C5 on C7 axial; N18 on C7 equatorial; C13 on C12 equatorial; hydrogen bond N18-H···O17 2.28 Å", "relative_energy_kcal_per_mol": 0.32}
{"conformer": "3", "shape": "C1-C2-C3-N4 179°; C2-C3-N4-C5 -76°; C3-N4-C5-O6 -7°; N4-C5-C7-C8 -109°; C13-C14-B15-O16 -74°; hydrogen bond N10-H···O6 2.16 Å; hydrogen bond N18-H···O17 2.26 Å", "relative_energy_kcal_per_mol": 0.57}
{"conformer": "4", "shape": "C1-C2-C3-N4 59°; C2-C3-N4-C5 -100°; C3-N4-C5-O6 0°; N4-C5-C7-C8 -90°; C13-C14-B15-O16 -32°; C5 on C7 axial; N18 on C7 equatorial; C13 on C12 equatorial", "relative_energy_kcal_per_mol": 0.98}
{"conformer": "5", "shape": "C1-C2-C3-N4 -178°; C2-C3-N4-C5 -71°; C3-N4-C5-O6 -4°; N4-C5-C7-C8 -98°; C13-C14-B15-O16 69°; C5 on C7 axial; N18 on C7 equatorial; C13 on C12 equatorial", "relative_energy_kcal_per_mol": 1.97}